Tautomers, calculated (gas phase, 298.15 K, ±0.5 kcal/mol):

tautomer A                 tautomer B                 ΔH (A to B) (kcal/mol)  ΔG (A to B) (kcal/mol)
COC(O)C(=O)OC=[N+]([O-])O  COC(O)C(=O)OC[N+](=O)[O-]  -16.7                   -16.1
COC(=O)C(O)OC[N+](=O)[O-]  COC(O)C(=O)OC[N+](=O)[O-]  3.7                     3.5
COC(O)=C(O)OC=[N+]([O-])O  COC(O)C(=O)OC[N+](=O)[O-]  -39.9                   -39.8
COC(O)=C(O)OC[N+](=O)[O-]  COC(O)C(=O)OC[N+](=O)[O-]  -25.0                   -25.1
CN(C)C=C(O)SCO             CN(C)CC(=O)SCO             -15.5                   -15.2